## Tautomers (computed, gas phase, 298.15 K, ±2 kJ/mol)

tautomer A: tautomer B | ΔH (A to B) (kJ/mol) | ΔG (A to B) (kJ/mol)
C=CCC=CC1=CC=CC(=O)C1: C=CCC=Cc1cccc(O)c1 | -61 | -59
C=CCC=CC1=CC=CC(=S)C1: C=CCC=Cc1cccc(S)c1 | -89 | -90
C=Cc1cccc(CC(=C)O)c1: C=Cc1cccc(CC(C)=O)c1 | -47 | -50
C=Cc1cccc(C=C(C)O)c1: C=Cc1cccc(CC(C)=O)c1 | -29 | -32
C=Cc1cccc(NC(=C)O)c1: C=Cc1cccc(NC(C)=O)c1 | -101 | -104
C=Cc1cccc(N=C(C)O)c1: C=Cc1cccc(NC(C)=O)c1 | -44 | -46